Conformers of C=CC[C@@H]1N[C@H]1c1ccc(OC)cc1 (computed, gas phase, atoms numbered as in the SMILES, hydrogens last, ±0.1 kcal/mol):

| conformer | shape | ΔE (kcal/mol) |
| --- | --- | --- |
| 1 | C1-C2-C3-C4 -7°; C2-C3-C4-N5 157°; N5-C6-C7-C8 -170°; C9-C10-O11-C12 179° | 0.00 |
| 2 | C1-C2-C3-C4 -8°; C2-C3-C4-N5 157°; N5-C6-C7-C8 -168°; C9-C10-O11-C12 0° | 0.05 |
| 3 | C1-C2-C3-C4 -119°; C2-C3-C4-N5 -78°; N5-C6-C7-C8 120°; C9-C10-O11-C12 180° | 1.28 |
| 4 | C1-C2-C3-C4 117°; C2-C3-C4-N5 156°; N5-C6-C7-C8 121°; C9-C10-O11-C12 1° | 1.31 |
| 5 | C1-C2-C3-C4 117°; C2-C3-C4-N5 154°; N5-C6-C7-C8 121°; C9-C10-O11-C12 -179° | 1.35 |